Computed positions (Å), molecules relaxed and distorted. Atoms in the order of the SMILES, hydrogens last

O=C(CF)/N=C/OC(F)(F)F

Relaxed:
{"atoms": ["O", "C", "C", "F", "N", "C", "O", "C", "F", "F", "F", "H", "H", "H"],
 "positions": [[2.129, -0.901, -0.993], [0.929, -0.863, -0.962], [0.025, -1.655, -1.866], [0.745, -2.413, -2.743], [0.138, -0.073, -0.066], [0.816, 0.649, 0.716], [0.271, 1.47, 1.639], [-1.099, 1.548, 1.752], [-1.661, 1.985, 0.641], [-1.334, 2.416, 2.716], [-1.634, 0.389, 2.083], [-0.616, -0.963, -2.415], [-0.607, -2.298, -1.253], [1.899, 0.707, 0.751]]}

0.280 eV higher:
{"atoms": ["O", "C", "C", "F", "N", "C", "O", "C", "F", "F", "F", "H", "H", "H"],
 "positions": [[2.142, -0.882, -0.97], [0.945, -0.879, -0.971], [-0.006, -1.642, -1.854], [0.729, -2.385, -2.744], [0.152, -0.079, -0.059], [0.847, 0.682, 0.712], [0.238, 1.439, 1.662], [-1.093, 1.55, 1.785], [-1.709, 1.96, 0.635], [-1.376, 2.392, 2.701], [-1.628, 0.377, 2.081], [-0.591, -0.925, -2.441], [-0.584, -2.286, -1.255], [1.899, 0.71, 0.764]]}

C[N+](C)([O-])CCCC(=O)O

9.169 eV higher:
{"atoms": ["C", "N", "C", "O", "C", "C", "C", "C", "O", "O", "H", "H", "H", "H", "H", "H", "H", "H", "H", "H", "H", "H", "H"],
 "positions": [[-1.803, -0.827, 0.801], [-0.679, 0.027, 0.812], [-0.898, 1.386, 1.745], [0.259, -0.47, 1.486], [-0.188, 0.814, -0.54], [-0.18, -0.203, -1.558], [1.304, -1.169, -1.462], [2.604, -0.37, -0.998], [3.35, 0.032, -1.778], [2.487, 0.052, 0.308], [-2.079, -1.02, 1.746], [-2.605, -0.324, 0.43], [-1.673, -1.53, -0.043], [-1.91, 1.803, 1.421], [-0.202, 1.826, 1.867], [-1.168, 0.836, 2.729], [-0.968, 1.397, -0.844], [0.516, 1.446, -0.181], [-0.907, -0.76, -1.647], [0.256, 0.627, -2.545], [1.351, -1.785, -2.256], [0.992, -1.751, -0.694], [1.825, -0.093, 0.721]]}

Relaxed:
{"atoms": ["C", "N", "C", "O", "C", "C", "C", "C", "O", "O", "H", "H", "H", "H", "H", "H", "H", "H", "H", "H", "H", "H", "H"],
 "positions": [[-1.815, -0.753, 0.747], [-0.656, 0.159, 0.885], [-0.993, 1.237, 1.848], [0.401, -0.563, 1.401], [-0.305, 0.793, -0.431], [0.031, -0.169, -1.557], [1.255, -1.073, -1.366], [2.496, -0.266, -1.027], [3.312, 0.042, -1.86], [2.605, 0.111, 0.243], [-2.051, -1.118, 1.74], [-2.66, -0.223, 0.311], [-1.509, -1.584, 0.121], [-1.857, 1.8, 1.5], [-0.12, 1.876, 1.933], [-1.19, 0.758, 2.8], [-1.158, 1.411, -0.718], [0.538, 1.446, -0.211], [-0.836, -0.783, -1.801], [0.205, 0.465, -2.429], [1.453, -1.587, -2.303], [1.063, -1.801, -0.581], [1.788, -0.177, 0.756]]}

O=C1C=C(c2ccccc2)C(=O)O1

3.855 eV higher:
{"atoms": ["O", "C", "C", "C", "C", "C", "C", "C", "C", "C", "C", "O", "O", "H", "H", "H", "H", "H", "H"],
 "positions": [[0.22, 2.181, -4.011], [-0.13, 1.46, -3.123], [0.583, 1.276, -1.883], [-0.237, 0.439, -1.105], [0.062, -0.125, 0.263], [-1.11, -0.534, 0.969], [-0.82, -1.084, 2.304], [0.51, -1.172, 2.86], [1.542, -0.645, 1.976], [1.313, -0.128, 0.761], [-1.547, 0.151, -1.946], [-2.343, -0.455, -1.704], [-1.247, 0.858, -3.127], [1.492, 1.606, -1.598], [-1.98, -0.558, 0.571], [-1.612, -1.429, 2.892], [0.68, -1.533, 3.723], [2.642, -0.682, 2.39], [2.164, 0.212, 0.07]]}

Relaxed:
{"atoms": ["O", "C", "C", "C", "C", "C", "C", "C", "C", "C", "C", "O", "O", "H", "H", "H", "H", "H", "H"],
 "positions": [[0.246, 2.197, -4.063], [-0.11, 1.534, -3.142], [0.555, 1.253, -1.86], [-0.228, 0.447, -1.126], [0.006, -0.111, 0.204], [-1.05, -0.588, 0.988], [-0.799, -1.081, 2.263], [0.496, -1.112, 2.764], [1.553, -0.647, 1.984], [1.309, -0.15, 0.713], [-1.456, 0.188, -1.95], [-2.413, -0.476, -1.703], [-1.328, 0.866, -3.142], [1.514, 1.679, -1.613], [-2.055, -0.573, 0.597], [-1.621, -1.443, 2.865], [0.686, -1.501, 3.754], [2.563, -0.678, 2.364], [2.135, 0.193, 0.106]]}

N=C(Cc1ccco1)OCC1CCC1

Relaxed:
{"atoms": ["N", "C", "C", "C", "C", "C", "C", "O", "O", "C", "C", "C", "C", "C", "H", "H", "H", "H", "H", "H", "H", "H", "H", "H", "H", "H", "H", "H", "H"],
 "positions": [[-0.839, -0.055, -1.624], [-0.621, -0.53, -0.47], [-0.766, -1.959, 0.004], [-0.999, -2.929, -1.09], [-2.11, -3.539, -1.574], [-1.683, -4.338, -2.686], [-0.347, -4.145, -2.789], [0.09, -3.29, -1.826], [-0.221, 0.246, 0.551], [-0.055, 1.637, 0.246], [0.439, 2.317, 1.489], [1.867, 2.005, 1.985], [2.026, 3.503, 2.326], [0.858, 3.798, 1.359], [-1.132, -0.797, -2.253], [0.132, -2.223, 0.565], [-1.599, -1.998, 0.706], [-3.107, -3.436, -1.186], [-2.289, -4.965, -3.315], [0.404, -4.525, -3.455], [0.662, 1.736, -0.572], [-1.007, 2.044, -0.098], [-0.281, 2.191, 2.299], [1.983, 1.28, 2.786], [2.507, 1.718, 1.149], [1.745, 3.707, 3.358], [2.984, 3.974, 2.121], [0.136, 4.562, 1.638], [1.225, 4.006, 0.354]]}

0.629 eV higher:
{"atoms": ["N", "C", "C", "C", "C", "C", "C", "O", "O", "C", "C", "C", "C", "C", "H", "H", "H", "H", "H", "H", "H", "H", "H", "H", "H", "H", "H", "H", "H"],
 "positions": [[-0.839, -0.055, -1.624], [-0.621, -0.53, -0.47], [-0.766, -1.959, 0.004], [-0.889, -2.869, -1.041], [-2.11, -3.539, -1.574], [-1.683, -4.338, -2.686], [-0.347, -4.145, -2.789], [0.09, -3.29, -1.826], [-0.221, 0.246, 0.551], [-0.055, 1.637, 0.246], [0.439, 2.317, 1.489], [1.867, 2.005, 1.985], [2.026, 3.503, 2.326], [0.858, 3.798, 1.359], [-1.132, -0.797, -2.253], [0.132, -2.223, 0.565], [-1.599, -1.998, 0.706], [-3.107, -3.436, -1.186], [-2.289, -4.965, -3.315], [0.404, -4.525, -3.455], [0.662, 1.736, -0.572], [-1.007, 2.044, -0.098], [-0.281, 2.191, 2.299], [1.983, 1.28, 2.786], [2.507, 1.718, 1.149], [1.745, 3.707, 3.358], [2.984, 3.974, 2.121], [0.136, 4.562, 1.638], [1.225, 4.006, 0.354]]}

CP(C)[C@H]1C=C1C#N

Relaxed:
{"atoms": ["C", "P", "C", "C", "C", "C", "C", "N", "H", "H", "H", "H", "H", "H", "H", "H"],
 "positions": [[-0.677, -0.641, -2.05], [-0.67, -0.791, -0.218], [0.91, -1.706, -0.012], [-0.057, 0.888, 0.182], [-0.987, 1.95, 0.714], [-0.19, 1.43, 1.592], [0.293, 1.337, 2.902], [0.723, 1.234, 3.975], [-0.834, -1.625, -2.49], [-1.497, 0.002, -2.364], [0.263, -0.234, -2.427], [1.729, -1.231, -0.555], [1.166, -1.757, 1.046], [0.787, -2.724, -0.379], [0.81, 1.225, -0.392], [-1.771, 2.644, 0.479]]}

0.822 eV higher:
{"atoms": ["C", "P", "C", "C", "C", "C", "C", "N", "H", "H", "H", "H", "H", "H", "H", "H"],
 "positions": [[-0.753, -0.579, -2.087], [-0.653, -0.771, -0.19], [0.925, -1.666, -0.037], [-0.046, 0.885, 0.187], [-1.026, 1.907, 0.751], [-0.165, 1.394, 1.594], [0.282, 1.406, 2.948], [0.634, 1.252, 3.978], [-0.877, -1.572, -2.422], [-1.496, -0.018, -2.402], [0.223, -0.273, -2.484], [1.808, -1.188, -0.594], [1.165, -1.745, 1.035], [0.775, -2.688, -0.333], [0.85, 1.259, -0.44], [-1.842, 2.619, 0.468]]}

CC/C=C\C=N/OC(C)=O

Relaxed:
{"atoms": ["C", "C", "C", "C", "C", "N", "O", "C", "C", "O", "H", "H", "H", "H", "H", "H", "H", "H", "H", "H", "H"],
 "positions": [[-2.977, 1.12, -2.076], [-1.599, 1.643, -1.673], [-0.541, 0.614, -1.906], [0.238, 0.006, -0.997], [0.181, 0.28, 0.427], [0.879, -0.264, 1.359], [1.774, -1.209, 0.816], [2.534, -1.854, 1.76], [2.322, -1.493, 3.198], [3.316, -2.665, 1.357], [-2.981, 0.802, -3.119], [-3.256, 0.262, -1.466], [-3.737, 1.889, -1.955], [-1.617, 1.971, -0.636], [-1.363, 2.524, -2.275], [-0.415, 0.312, -2.941], [0.95, -0.737, -1.32], [-0.514, 1.012, 0.813], [1.288, -1.667, 3.486], [2.524, -0.438, 3.357], [2.994, -2.106, 3.789]]}

1.308 eV higher:
{"atoms": ["C", "C", "C", "C", "C", "N", "O", "C", "C", "O", "H", "H", "H", "H", "H", "H", "H", "H", "H", "H", "H"],
 "positions": [[-2.977, 1.12, -2.076], [-1.599, 1.643, -1.673], [-0.541, 0.614, -1.906], [0.096, 0.154, -0.932], [0.181, 0.28, 0.427], [0.879, -0.264, 1.359], [1.774, -1.209, 0.816], [2.534, -1.854, 1.76], [2.322, -1.493, 3.198], [3.316, -2.665, 1.357], [-2.981, 0.802, -3.119], [-3.256, 0.262, -1.466], [-3.737, 1.889, -1.955], [-1.617, 1.971, -0.636], [-1.363, 2.524, -2.275], [-0.415, 0.312, -2.941], [0.95, -0.737, -1.32], [-0.514, 1.012, 0.813], [1.288, -1.667, 3.486], [2.524, -0.438, 3.357], [2.994, -2.106, 3.789]]}